**Conformers, computed (gas phase, atoms numbered as in the SMILES, hydrogens last, machine-learned potential, ±0.1 kcal/mol)**

**C#Cc1cc2cccc(C=C)c2[nH]1**

conformer: shape; relative energy (kcal/mol)
1: C8-C9-C10-C11 -153°; 0.00
2: C8-C9-C10-C11 29°; 0.61

**C#Cc1cc2cccc(C=O)c2[nH]1**

conformer: shape | relative energy (kcal/mol)
1: C8-C9-C10-O11 -180°; hydrogen bond N13-H···O11 2.24 Å | 0.00
2: C8-C9-C10-O11 0° | 6.25

**C#Cc1cc2cccc(NC(C)=O)c2[nH]1**

1: C8-C9-N10-C11 154°; C9-N10-C11-C12 -176°; hydrogen bond N15-H···O13 1.88 Å | 0.00
2: C8-C9-N10-C11 97°; C9-N10-C11-C12 6° | 3.99
3: C8-C9-N10-C11 -25°; C9-N10-C11-C12 177° | 5.07

**C#Cc1cc2cccc(O)c2[nH]1**

conformer: shape; relative energy (kcal/mol)
1: C8-C9-O10-H18 0°; 0.00
2: C8-C9-O10-H18 -179°; 3.62

**C#Cc1cc2cccc(OC(C)=O)c2[nH]1**

conformer: shape | relative energy (kcal/mol)
1: C8-C9-O10-C11 -51°; C9-O10-C11-C12 179° | 0.00
2: C8-C9-O10-C11 179°; C9-O10-C11-C12 -180°; hydrogen bond N15-H···O13 1.87 Å | 0.21
3: C8-C9-O10-C11 94°; C9-O10-C11-C12 -5° | 2.47

**C#Cc1cccc2cc(C(C)C)[nH]c12**

conformer: shape; relative energy (kcal/mol)
1: C8-C9-C10-C11 117°; 0.00
2: C8-C9-C10-C11 62°; 0.79